Distorted molecules: calculated positions (bohr) and forces (hartree/bohr, ±0.00018); atoms in the order of the SMILES, hydrogens last

## CC(=O)C(F)F

Energy above the relaxed shape: 0.2718 hartree

| atom | x (bohr) | y (bohr) | z (bohr) | Fx (hartree/bohr) | Fy (hartree/bohr) | Fz (hartree/bohr) |
| --- | --- | --- | --- | --- | --- | --- |
| C1 | -1.265 | 2.226 | -0.671 | -0.4864 | -0.1998 | 0.5263 |
| C2 | 0.050 | -0.188 | 1.322 | -0.0720 | 0.0634 | 0.0114 |
| O3 | -0.503 | -0.154 | 3.597 | 0.0311 | -0.0178 | -0.0607 |
| C4 | 1.309 | -2.126 | -0.297 | 0.0041 | -0.0771 | 0.0455 |
| F5 | 3.412 | -1.045 | -1.249 | -0.0184 | -0.0032 | -0.0228 |
| F6 | -0.550 | -3.230 | -1.931 | 0.0370 | 0.0380 | 0.0080 |
| H7 | -2.127 | 3.268 | 1.071 | 0.0135 | -0.0089 | -0.0481 |
| H8 | -2.334 | 1.255 | -1.581 | -0.1356 | -0.1039 | -0.1131 |
| H9 | -0.117 | 2.691 | -1.255 | 0.6318 | 0.2829 | -0.3344 |
| H10 | 1.936 | -3.877 | 0.796 | -0.0052 | 0.0265 | -0.0122 |

## [N-]=[N+]=Nc1ccc(C(N)=O)cc1

Energy above the relaxed shape: 0.0744 hartree

| atom | x (bohr) | y (bohr) | z (bohr) | Fx (hartree/bohr) | Fy (hartree/bohr) | Fz (hartree/bohr) |
| --- | --- | --- | --- | --- | --- | --- |
| N1 | -2.473 | 8.505 | 2.960 | -0.0118 | -0.0916 | -0.0503 |
| N2 | -2.814 | 6.552 | 1.888 | -0.0078 | 0.0966 | 0.0475 |
| N3 | -3.695 | 4.651 | 0.758 | -0.0231 | 0.0807 | 0.0234 |
| C4 | -2.020 | 2.863 | 0.499 | 0.0610 | -0.1592 | -0.0353 |
| C5 | 0.582 | 2.585 | 1.500 | -0.1153 | 0.1411 | 0.0102 |
| C6 | 1.866 | 0.555 | 1.139 | 0.0766 | -0.0313 | 0.0086 |
| C7 | 0.987 | -1.447 | -0.170 | 0.0256 | -0.0902 | -0.0206 |
| C8 | 2.838 | -3.848 | -0.512 | 0.0018 | 0.1288 | 0.0725 |
| N9 | 2.080 | -5.483 | -2.079 | -0.0340 | -0.0829 | -0.1225 |
| O10 | 4.792 | -3.925 | 0.697 | 0.0014 | -0.0087 | 0.0015 |
| C11 | -1.441 | -1.627 | -1.030 | -0.0303 | 0.0410 | 0.0004 |
| C12 | -2.985 | 0.565 | -0.775 | 0.0167 | 0.0196 | 0.0180 |
| H13 | 1.099 | 4.418 | 2.504 | 0.0102 | -0.0337 | -0.0093 |
| H14 | 3.768 | 0.590 | 1.873 | 0.0042 | -0.0112 | -0.0013 |
| H15 | 3.454 | -6.775 | -2.462 | -0.0068 | -0.0007 | 0.0033 |
| H16 | 1.080 | -5.047 | -3.806 | 0.0192 | -0.0028 | 0.0517 |
| H17 | -2.271 | -3.316 | -1.832 | 0.0044 | 0.0013 | -0.0006 |
| H18 | -4.952 | 0.516 | -1.415 | 0.0080 | 0.0034 | 0.0029 |

## N#Cc1ccc([C@H]2CC2=O)cc1

Energy above the relaxed shape: 0.0255 hartree

| atom | x (bohr) | y (bohr) | z (bohr) | Fx (hartree/bohr) | Fy (hartree/bohr) | Fz (hartree/bohr) |
| --- | --- | --- | --- | --- | --- | --- |
| N1 | -4.974 | -7.321 | 3.053 | 0.0004 | -0.0004 | 0.0006 |
| C2 | -3.765 | -5.682 | 2.249 | -0.0055 | -0.0005 | -0.0021 |
| C3 | -2.271 | -3.656 | 1.245 | 0.0352 | -0.0149 | 0.0277 |
| C4 | 0.308 | -3.479 | 2.224 | -0.0839 | 0.1393 | -0.1510 |
| C5 | 1.650 | -1.361 | 1.074 | -0.0036 | -0.0381 | 0.0298 |
| C6 | 0.623 | 0.282 | -0.712 | -0.0033 | -0.0072 | 0.0043 |
| C7 | 2.179 | 2.378 | -1.768 | 0.0004 | -0.0010 | 0.0004 |
| C8 | 1.426 | 5.202 | -1.209 | -0.0001 | 0.0000 | 0.0000 |
| C9 | 3.649 | 4.006 | -0.069 | 0.0015 | 0.0000 | 0.0009 |
| O10 | 5.379 | 4.161 | 1.378 | -0.0009 | 0.0000 | -0.0007 |
| C11 | -1.871 | -0.058 | -1.503 | -0.0001 | 0.0005 | -0.0003 |
| C12 | -3.318 | -2.015 | -0.540 | 0.0079 | -0.0002 | 0.0035 |
| H13 | 1.001 | -4.596 | 3.446 | 0.0496 | -0.0804 | 0.0878 |
| H14 | 3.575 | -1.086 | 1.700 | 0.0022 | 0.0037 | -0.0020 |
| H15 | 2.953 | 2.075 | -3.642 | -0.0001 | 0.0000 | 0.0001 |
| H16 | -0.204 | 5.506 | -0.012 | -0.0003 | 0.0000 | 0.0002 |
| H17 | 1.677 | 6.546 | -2.726 | 0.0000 | 0.0001 | -0.0002 |
| H18 | -2.679 | 1.229 | -2.871 | 0.0000 | -0.0001 | -0.0001 |
| H19 | -5.247 | -2.285 | -1.152 | 0.0006 | -0.0009 | 0.0010 |

## O=C(Cl)/C=C/[C@H](O)[C@@H]1CO1

Energy above the relaxed shape: 0.0188 hartree

| atom | x (bohr) | y (bohr) | z (bohr) | Fx (hartree/bohr) | Fy (hartree/bohr) | Fz (hartree/bohr) |
| --- | --- | --- | --- | --- | --- | --- |
| O1 | 6.590 | 4.602 | -0.466 | -0.0585 | -0.0813 | 0.0484 |
| C2 | 5.302 | 2.798 | 0.626 | 0.0929 | 0.1112 | -0.0461 |
| Cl3 | 6.277 | 1.961 | 3.646 | -0.0045 | -0.0050 | 0.0017 |
| C4 | 3.262 | 1.634 | -0.607 | -0.0235 | -0.0187 | -0.0047 |
| C5 | 1.939 | -0.189 | 0.519 | -0.0086 | -0.0072 | -0.0017 |
| C6 | -0.275 | -1.494 | -0.684 | -0.0003 | -0.0001 | 0.0009 |
| O7 | -0.843 | -0.576 | -3.105 | 0.0007 | 0.0000 | 0.0003 |
| C8 | -2.562 | -1.287 | 1.037 | -0.0008 | 0.0000 | 0.0000 |
| C9 | -5.112 | -1.577 | 0.038 | 0.0002 | 0.0001 | 0.0008 |
| O10 | -4.081 | 0.889 | 0.556 | 0.0001 | -0.0002 | 0.0001 |
| H11 | 2.811 | 2.259 | -2.499 | 0.0026 | 0.0014 | 0.0017 |
| H12 | 2.450 | -0.802 | 2.406 | -0.0003 | 0.0000 | -0.0004 |
| H13 | 0.197 | -3.495 | -0.889 | 0.0000 | -0.0004 | 0.0000 |
| H14 | -1.865 | 0.914 | -2.851 | -0.0002 | 0.0002 | -0.0001 |
| H15 | -2.229 | -1.667 | 3.023 | 0.0001 | -0.0001 | -0.0003 |
| H16 | -6.620 | -2.140 | 1.297 | 0.0001 | 0.0001 | -0.0002 |
| H17 | -5.355 | -1.995 | -1.946 | 0.0000 | 0.0000 | -0.0005 |

## N#CCCC(=S)OCF

Energy above the relaxed shape: 0.0143 hartree

| atom | x (bohr) | y (bohr) | z (bohr) | Fx (hartree/bohr) | Fy (hartree/bohr) | Fz (hartree/bohr) |
| --- | --- | --- | --- | --- | --- | --- |
| N1 | 6.634 | -4.111 | 0.149 | 0.0005 | -0.0004 | 0.0002 |
| C2 | 4.996 | -2.732 | -0.278 | -0.0006 | 0.0003 | -0.0001 |
| C3 | 2.884 | -1.030 | -0.793 | 0.0000 | 0.0006 | -0.0006 |
| C4 | 0.370 | -2.201 | 0.070 | -0.0034 | -0.0004 | -0.0048 |
| C5 | -1.739 | -0.370 | -0.413 | -0.0427 | 0.0025 | -0.0447 |
| S6 | -3.897 | -0.554 | -2.990 | 0.0515 | 0.0052 | 0.0623 |
| O7 | -1.666 | 1.459 | 1.372 | -0.0022 | -0.0096 | -0.0118 |
| C8 | -3.338 | 3.504 | 1.163 | -0.0025 | 0.0038 | -0.0020 |
| F9 | -2.381 | 5.206 | -0.515 | -0.0002 | -0.0013 | 0.0014 |
| H10 | 2.820 | -0.643 | -2.814 | 0.0000 | 0.0000 | 0.0002 |
| H11 | 3.214 | 0.750 | 0.185 | 0.0000 | 0.0000 | 0.0000 |
| H12 | 0.011 | -3.937 | -0.962 | -0.0002 | -0.0001 | -0.0002 |
| H13 | 0.462 | -2.607 | 2.086 | -0.0008 | 0.0003 | 0.0003 |
| H14 | -5.172 | 2.877 | 0.487 | 0.0003 | -0.0008 | -0.0004 |
| H15 | -3.397 | 4.369 | 3.020 | 0.0002 | 0.0001 | 0.0001 |

## COC(=O)C=C=CCCC#N

Energy above the relaxed shape: 0.0099 hartree

| atom | x (bohr) | y (bohr) | z (bohr) | Fx (hartree/bohr) | Fy (hartree/bohr) | Fz (hartree/bohr) |
| --- | --- | --- | --- | --- | --- | --- |
| C1 | 0.066 | 2.219 | -5.547 | -0.0038 | 0.0188 | -0.0074 |
| O2 | -0.775 | 2.222 | -2.978 | 0.0172 | -0.0003 | -0.0081 |
| C3 | -2.778 | 0.834 | -2.591 | -0.0436 | -0.0133 | -0.0140 |
| O4 | -4.164 | -0.039 | -4.226 | 0.0188 | 0.0060 | 0.0084 |
| C5 | -3.411 | 0.489 | 0.079 | 0.0038 | -0.0017 | 0.0293 |
| C6 | -1.761 | 0.940 | 1.898 | 0.0181 | 0.0124 | 0.0171 |
| C7 | 0.015 | 1.415 | 3.637 | -0.0291 | -0.0445 | -0.0397 |
| C8 | 1.889 | -0.612 | 4.356 | 0.0178 | 0.0206 | 0.0304 |
| C9 | 1.692 | -3.051 | 2.893 | -0.0009 | -0.0039 | 0.0069 |
| C10 | 2.359 | -2.717 | 0.225 | -0.0133 | -0.0092 | 0.0268 |
| N11 | 2.814 | -2.562 | -1.883 | 0.0076 | 0.0042 | -0.0258 |
| H12 | 0.526 | 0.382 | -6.242 | 0.0025 | -0.0152 | 0.0037 |
| H13 | 1.727 | 3.400 | -5.555 | 0.0028 | 0.0023 | -0.0005 |
| H14 | -1.377 | 2.993 | -6.801 | 0.0005 | 0.0015 | 0.0044 |
| H15 | -5.270 | -0.244 | 0.603 | 0.0065 | 0.0015 | -0.0088 |
| H16 | 0.066 | 3.185 | 4.506 | 0.0032 | 0.0254 | 0.0127 |
| H17 | 3.817 | 0.203 | 4.060 | -0.0127 | -0.0066 | 0.0040 |
| H18 | 1.749 | -0.998 | 6.477 | 0.0008 | 0.0029 | -0.0280 |
| H19 | -0.218 | -3.827 | 3.119 | 0.0046 | 0.0003 | -0.0074 |
| H20 | 3.009 | -4.389 | 3.748 | -0.0010 | -0.0013 | -0.0040 |

## COC[C@](O)(COC(C)=O)OC

Energy above the relaxed shape: 0.0189 hartree

| atom | x (bohr) | y (bohr) | z (bohr) | Fx (hartree/bohr) | Fy (hartree/bohr) | Fz (hartree/bohr) |
| --- | --- | --- | --- | --- | --- | --- |
| C1 | -5.181 | 1.784 | -2.657 | -0.0002 | -0.0003 | 0.0000 |
| O2 | -2.567 | 1.437 | -3.077 | 0.0000 | 0.0001 | -0.0001 |
| C3 | -1.013 | 2.183 | -1.055 | 0.0002 | -0.0001 | 0.0001 |
| C4 | -0.536 | 0.075 | 0.861 | -0.0019 | -0.0019 | -0.0015 |
| O5 | 1.136 | 1.107 | 2.625 | 0.0019 | -0.0004 | 0.0012 |
| C6 | 0.511 | -2.289 | -0.404 | 0.0014 | 0.0029 | -0.0057 |
| O7 | 2.911 | -1.827 | -1.574 | 0.0040 | -0.0060 | 0.0245 |
| C8 | 4.950 | -2.174 | 0.069 | 0.0209 | 0.0497 | -0.2189 |
| C9 | 7.334 | -1.775 | -1.597 | -0.0084 | -0.0043 | 0.0177 |
| O10 | 4.865 | -2.637 | 2.118 | -0.0114 | -0.0407 | 0.1763 |
| O11 | -2.771 | -0.837 | 1.998 | 0.0001 | 0.0009 | 0.0009 |
| C12 | -3.966 | 0.858 | 3.694 | -0.0003 | -0.0004 | 0.0001 |
| H13 | -5.579 | 3.732 | -2.090 | 0.0000 | 0.0001 | 0.0000 |
| H14 | -5.905 | 0.495 | -1.222 | 0.0001 | 0.0000 | 0.0000 |
| H15 | -6.121 | 1.405 | -4.443 | 0.0001 | 0.0001 | 0.0000 |
| H16 | -1.775 | 3.839 | -0.079 | -0.0003 | 0.0003 | 0.0001 |
| H17 | 0.811 | 2.699 | -1.853 | 0.0002 | -0.0002 | 0.0000 |
| H18 | 2.174 | -0.233 | 3.298 | -0.0026 | 0.0017 | 0.0010 |
| H19 | 0.681 | -3.782 | 0.995 | -0.0012 | -0.0008 | 0.0008 |
| H20 | -0.750 | -2.856 | -1.917 | -0.0013 | -0.0005 | 0.0008 |
| H21 | 7.417 | -3.167 | -3.109 | -0.0024 | -0.0006 | 0.0023 |
| H22 | 7.320 | 0.088 | -2.466 | -0.0027 | -0.0002 | 0.0023 |
| H23 | 8.955 | -1.970 | -0.361 | 0.0037 | 0.0004 | -0.0018 |
| H24 | -4.698 | 2.528 | 2.729 | 0.0000 | 0.0000 | -0.0001 |
| H25 | -5.537 | -0.178 | 4.514 | 0.0002 | 0.0003 | -0.0001 |
| H26 | -2.674 | 1.452 | 5.179 | -0.0001 | 0.0001 | 0.0000 |

## C=C/C=C(\C(=O)OC(C)=O)c1ccccc1

Energy above the relaxed shape: 0.0671 hartree

| atom | x (bohr) | y (bohr) | z (bohr) | Fx (hartree/bohr) | Fy (hartree/bohr) | Fz (hartree/bohr) |
| --- | --- | --- | --- | --- | --- | --- |
| C1 | -8.068 | 3.079 | -1.294 | 0.0476 | 0.1050 | 0.0096 |
| C2 | -5.525 | 3.498 | -1.059 | -0.0270 | -0.0102 | -0.0028 |
| C3 | -3.927 | 1.353 | -1.094 | 0.0792 | -0.0302 | 0.0086 |
| C4 | -1.190 | 1.312 | -0.799 | -0.0945 | -0.0175 | -0.0195 |
| C5 | 0.206 | 3.707 | -0.676 | -0.0132 | -0.0601 | 0.0110 |
| O6 | -0.335 | 5.633 | -1.597 | -0.0083 | 0.0492 | -0.0181 |
| O7 | 2.431 | 3.338 | 0.519 | 0.0407 | 0.0178 | -0.0005 |
| C8 | 2.549 | 2.199 | 2.759 | -0.0410 | -0.0071 | 0.0651 |
| C9 | 5.135 | 1.469 | 3.535 | 0.0080 | 0.0169 | -0.0108 |
| O10 | 0.709 | 1.918 | 4.170 | 0.0290 | 0.0062 | -0.0351 |
| C11 | 0.068 | -1.189 | -0.840 | 0.0418 | 0.0178 | -0.0299 |
| C12 | 2.339 | -1.548 | -2.308 | -0.0518 | 0.0537 | -0.0047 |
| C13 | 3.456 | -3.826 | -2.300 | 0.0930 | -0.0256 | -0.0583 |
| C14 | 2.793 | -5.934 | -0.900 | -0.0701 | 0.0959 | 0.0104 |
| C15 | 0.598 | -5.467 | 0.498 | -0.0099 | -0.0847 | 0.0422 |
| C16 | -0.738 | -3.267 | 0.458 | -0.0116 | 0.0252 | 0.0187 |
| H17 | -8.898 | 1.406 | -1.543 | -0.0282 | -0.0648 | -0.0080 |
| H18 | -9.176 | 4.837 | -1.307 | -0.0038 | -0.0156 | 0.0003 |
| H19 | -4.712 | 5.376 | -0.865 | -0.0054 | -0.0051 | -0.0006 |
| H20 | -4.829 | -0.558 | -1.292 | 0.0090 | 0.0218 | 0.0024 |
| H21 | 5.675 | -0.029 | 2.323 | 0.0112 | -0.0153 | -0.0162 |
| H22 | 5.213 | 0.751 | 5.422 | -0.0047 | 0.0030 | 0.0106 |
| H23 | 6.433 | 3.067 | 3.233 | -0.0037 | -0.0077 | 0.0025 |
| H24 | 2.786 | 0.031 | -3.666 | 0.0062 | -0.0225 | 0.0187 |
| H25 | 5.263 | -4.000 | -3.650 | -0.0414 | 0.0019 | 0.0310 |
| H26 | 3.750 | -7.528 | -1.024 | 0.0394 | -0.0719 | 0.0005 |
| H27 | -0.210 | -7.056 | 1.873 | 0.0202 | 0.0346 | -0.0335 |
| H28 | -2.240 | -2.864 | 1.750 | -0.0108 | -0.0111 | 0.0061 |